Bond strengths (computed, isolated molecules, 298.15 K, some bonds left out, machine-learned potential, ±0.02 eV):

**Cc1cccc(C=CCS)c1**

bond	radicals formed	bond dissociation enthalpy (eV)
C-S	[CH2]C=Cc1cccc(C)c1 + [SH] (sulfanyl radical)	2.437
C-H	Cc1cccc(C=C[CH]S)c1 + [H] (hydrogen atom)	3.409
S-H	Cc1cccc(C=CC[S])c1 + [H] (hydrogen atom)	3.802
C-H	[CH2]c1cccc(C=CCS)c1 + [H] (hydrogen atom)	3.893
C-C	[CH]=Cc1cccc(C)c1 + [CH2]S	4.135
C-C	[CH3] (methyl radical) + SCC=Cc1c[c]ccc1	4.474
C-H	Cc1cccc([C]=CCS)c1 + [H] (hydrogen atom)	4.520
C-H	Cc1cccc(C=[C]CS)c1 + [H] (hydrogen atom)	4.755
C-H	Cc1[c]c(C=CCS)ccc1 + [H] (hydrogen atom)	4.860
C-H	Cc1cc[c]c(C=CCS)c1 + [H] (hydrogen atom)	4.876
C-H	Cc1c[c]cc(C=CCS)c1 + [H] (hydrogen atom)	4.877
C-H	Cc1[c]ccc(C=CCS)c1 + [H] (hydrogen atom)	4.893
C-C	Cc1c[c]ccc1 + [CH]=CCS	5.072

**COCC(=O)OOC**

bond	radicals formed	bond dissociation enthalpy (eV)
O-O	COCC([O])=O + C[O] (methoxy radical)	1.605
C-O	COCC(=O)O[O] + [CH3] (methyl radical)	3.229
C-O	COC[C]=O + CO[O]	3.295
C-O	C[O] (methoxy radical) + [CH2]C(=O)OOC	3.426
C-O	[CH3] (methyl radical) + COOC(=O)C[O]	3.709
C-H	CO[CH]C(=O)OOC + [H] (hydrogen atom)	3.805
C-H	[CH2]OCC(=O)OOC + [H] (hydrogen atom)	4.246

**CCC1CCC1C(=O)OC**

bond	radicals formed	bond dissociation enthalpy (eV)
C-O	CCC1CCC1C([O])=O + [CH3] (methyl radical)	3.783
C-C	[CH3] (methyl radical) + [CH2]C1CCC1C(=O)OC	3.871
C-C	[CH2]C (ethyl radical) + COC(=O)C1[CH]CC1	3.954
C-H	CCC1CC[C]1C(=O)OC + [H] (hydrogen atom)	4.073
C-C	CCC1[CH]CC1 + CO[C]=O	4.150
C-H	C[CH]C1CCC1C(=O)OC + [H] (hydrogen atom)	4.254
C-H	CC[C]1CCC1C(=O)OC + [H] (hydrogen atom)	4.295
C-H	[CH2]OC(=O)C1CCC1CC + [H] (hydrogen atom)	4.303
C-O	CCC1CCC1[C]=O + C[O] (methoxy radical)	4.348
C-H	CCC1[CH]CC1C(=O)OC + [H] (hydrogen atom)	4.379
C-H	CCC1C[CH]C1C(=O)OC + [H] (hydrogen atom)	4.387
C-H	[CH2]CC1CCC1C(=O)OC + [H] (hydrogen atom)	4.410

**CCc1cccc(C(=O)C[N+](=O)[O-])c1**

bond	radicals formed	bond dissociation enthalpy (eV)
C-N	[CH2]C(=O)c1cccc(CC)c1 + O=[N+][O-]	2.231
C-C	[CH3] (methyl radical) + [CH2]c1cccc(C(=O)C[N+](=O)[O-])c1	3.394
C-C	CCc1cccc([C]=O)c1 + [CH2][N+](=O)[O-]	3.474
C-H	C[CH]c1cccc(C(=O)C[N+](=O)[O-])c1 + [H] (hydrogen atom)	3.802
C-H	CCc1cccc(C(=O)[CH][N+](=O)[O-])c1 + [H] (hydrogen atom)	4.246
C-C	CCc1c[c]ccc1 + O=[C]C[N+](=O)[O-]	4.326
C-H	[CH2]Cc1cccc(C(=O)C[N+](=O)[O-])c1 + [H] (hydrogen atom)	4.422
C-C	[CH2]C (ethyl radical) + O=C(C[N+](=O)[O-])c1c[c]ccc1	4.478
C-H	CCc1[c]c(C(=O)C[N+](=O)[O-])ccc1 + [H] (hydrogen atom)	4.840
C-H	CCc1cc[c]c(C(=O)C[N+](=O)[O-])c1 + [H] (hydrogen atom)	4.855
C-H	CCc1[c]ccc(C(=O)C[N+](=O)[O-])c1 + [H] (hydrogen atom)	4.895
C-H	CCc1c[c]cc(C(=O)C[N+](=O)[O-])c1 + [H] (hydrogen atom)	4.896

**CC(=N)OCNC(C)=O**

bond	radicals formed	bond dissociation enthalpy (eV)
C-O	CC(=N)[O] + [CH2]NC(C)=O	3.390
C-C	CC(=N)OCN[C]=O + [CH3] (methyl radical)	3.845
C-C	[CH3] (methyl radical) + CC(=O)NCO[C]=N	4.159
C-H	[CH2]C(=N)OCNC(C)=O + [H] (hydrogen atom)	4.180
C-H	[CH2]C(=O)NCOC(C)=N + [H] (hydrogen atom)	4.265
C-N	CC(=N)OC[NH] + C[C]=O (acetyl radical)	4.293
N-H	CC(=[N])OCNC(C)=O + [H] (hydrogen atom)	4.297
C-N	[CH2]OC(C)=N + CC([NH])=O	4.318
C-O	C[C]=N + CC(=O)NC[O]	4.328
C-H	CC(=N)O[CH]NC(C)=O + [H] (hydrogen atom)	4.332
N-H	CC(=N)OC[N]C(C)=O + [H] (hydrogen atom)	4.811

**CC(Br)CC(N)=O**

bond	radicals formed	bond dissociation enthalpy (eV)
C-Br	C[CH]CC(N)=O + [Br] (bromine atom)	3.079
C-C	[CH2]C(C)Br + N[C]=O	3.691
C-C	C[CH]Br + [CH2]C(N)=O	3.721
C-C	[CH3] (methyl radical) + NC(=O)C[CH]Br	3.908
C-H	CC(Br)[CH]C(N)=O + [H] (hydrogen atom)	4.071
C-H	C[C](Br)CC(N)=O + [H] (hydrogen atom)	4.207
C-N	CC(Br)C[C]=O + [NH2] (amino radical)	4.302
C-H	[CH2]C(Br)CC(N)=O + [H] (hydrogen atom)	4.332
N-H	CC(Br)CC([NH])=O + [H] (hydrogen atom)	4.882

**N#Cc1ccc(C(O)C=CC(=O)[SiH3])cc1**

bond	radicals formed	bond dissociation enthalpy (eV)
C-H	N#Cc1ccc([C](O)C=CC(=O)[SiH3])cc1 + [H] (hydrogen atom)	2.672
C-Si	N#Cc1ccc(C(O)C=C[C]=O)cc1 + [SiH3]	3.108
C-O	N#Cc1ccc([CH]C=CC(=O)[SiH3])cc1 + [OH] (hydroxyl radical)	3.217
C-C	N#Cc1cc[c]cc1 + O=C([SiH3])C=C[CH]O	3.456
C-C	N#Cc1ccc([CH]O)cc1 + [CH]=CC(=O)[SiH3]	3.614
C-C	[CH]=CC(O)c1ccc(C#N)cc1 + O=[C][SiH3]	3.808
Si-H	N#Cc1ccc(C(O)C=CC(=O)[SiH2])cc1 + [H] (hydrogen atom)	3.873
C-H	N#Cc1ccc(C(O)C=[C]C(=O)[SiH3])cc1 + [H] (hydrogen atom)	4.664
C-H	N#Cc1ccc(C(O)[C]=CC(=O)[SiH3])cc1 + [H] (hydrogen atom)	4.676
O-H	N#Cc1ccc(C([O])C=CC(=O)[SiH3])cc1 + [H] (hydrogen atom)	4.677
C-H	N#Cc1c[c]c(C(O)C=CC(=O)[SiH3])cc1 + [H] (hydrogen atom)	4.923
C-H	N#Cc1[c]cc(C(O)C=CC(=O)[SiH3])cc1 + [H] (hydrogen atom)	4.973
C-C	[C]#N + O=C([SiH3])C=CC(O)c1cc[c]cc1	5.783

**FCN=Cc1ccc(F)cc1**

bond	radicals formed	bond dissociation enthalpy (eV)
C-H	F[CH]N=Cc1ccc(F)cc1 + [H] (hydrogen atom)	3.487
C-N	[CH2]F + [N]=Cc1ccc(F)cc1	3.603
C-F	[F] (fluorine atom) + [CH2]N=Cc1ccc(F)cc1	4.354
C-H	FCN=[C]c1ccc(F)cc1 + [H] (hydrogen atom)	4.377
C-C	[CH]=NCF + Fc1cc[c]cc1	4.765
C-H	FCN=Cc1[c]cc(F)cc1 + [H] (hydrogen atom)	4.923
C-H	FCN=Cc1c[c]c(F)cc1 + [H] (hydrogen atom)	4.992
C-F	FCN=Cc1cc[c]cc1 + [F] (fluorine atom)	5.496